Isomers (computed, isolated molecules, 298.15 K):

**C14H18O2 (±1.1 kJ/mol)**

isomer: relative enthalpy (kJ/mol)
- CC(C)(C)c1cccc(/C=C\CC(=O)O)c1: 1.6
- CC(C)(C)c1cccc(/C=C/CC(=O)O)c1: 0.0

**C16H20O (±3 kJ/mol)**

- CC(=O)C[C@H]1CCC=C[C@@H]1c1ccc(C)cc1: 0.0
- C(#C[C@H]1CCCCc2cocc21)C1CCCC1: 198.9
- O=C1[C@H](Cc2ccccc2)CC[C@@H]1C1CCC1: 47.1

**C11H11NO3 (±1 kJ/mol)**

- O=[N+]([O-])c1ccc(/C=C\C=C/CO)cc1: 18.9
- O=[N+]([O-])c1ccc(/C=C/C=C/CO)cc1: 0.0
- O=[N+]([O-])c1ccc(/C=C\C=C\CO)cc1: 10.2
- O=[N+]([O-])c1ccc(/C=C/C=C\CO)cc1: 7.2

**C14H16O3 (±3 kJ/mol)**

- COc1ccc([C@H](CO)Cc2ccco2)cc1: 171.6
- CC(=O)O[C@H]1CCC(=O)[C@H](c2ccccc2)C1: 0.0
- COC(=O)c1cc2ccc(C(C)(C)C)cc2o1: 48.0
- C=C[C@H](OC/C=C/C(C)=O)Oc1ccccc1: 240.5
- C=CC/C(O)=C/C(=O)Cc1ccc(OC)cc1: 160.9